Bond lengths and angles (calculated, gas phase, atoms numbered as in the SMILES, hydrogens last):

O=C(C(=O)C1CC1)c1ccc(Cl)cc1

| bond | length (Å) |
| --- | --- |
| O1=C2 | 1.215 |
| C2-C3 | 1.536 |
| C3=O4 | 1.215 |
| C3-C5 | 1.474 |
| C5-C6 | 1.518 |
| C6-C7 | 1.483 |
| C2-C8 | 1.483 |
| C8:C9 | 1.398 |
| C9:C10 | 1.384 |
| C10:C11 | 1.392 |
| C11-Cl12 | 1.727 |
| C11:C13 | 1.388 |
| C13:C14 | 1.389 |
| C7-C5 | 1.516 |
| C14:C8 | 1.396 |

| angle | value (degrees) |
| --- | --- |
| O1-C2-C3 | 117.4 |
| O1-C2-C8 | 122.3 |
| C3-C2-C8 | 120.3 |
| C2-C3-O4 | 120.3 |
| C2-C3-C5 | 116.1 |
| O4-C3-C5 | 123.5 |
| C3-C5-C6 | 115.8 |
| C3-C5-C7 | 116.4 |
| C6-C5-C7 | 58.5 |
| C5-C6-C7 | 60.7 |
| C6-C7-C5 | 60.8 |
| C2-C8-C9 | 117.5 |
| C2-C8-C14 | 122.9 |
| C9-C8-C14 | 119.6 |

C=C(C)CSC(=O)CC(F)(F)F

| bond | length (Å) |
| --- | --- |
| C1=C2 | 1.335 |
| C2-C3 | 1.498 |
| C2-C4 | 1.500 |
| C4-S5 | 1.815 |
| S5-C6 | 1.763 |
| C6=O7 | 1.205 |
| C6-C8 | 1.519 |
| C8-C9 | 1.511 |
| C9-F10 | 1.330 |
| C9-F11 | 1.338 |
| C9-F12 | 1.338 |

| angle | value (degrees) |
| --- | --- |
| C1-C2-C3 | 123.0 |
| C1-C2-C4 | 120.3 |
| C3-C2-C4 | 116.7 |
| C2-C4-S5 | 112.5 |
| C4-S5-C6 | 100.3 |
| S5-C6-O7 | 124.9 |
| S5-C6-C8 | 112.7 |
| O7-C6-C8 | 122.4 |
| C6-C8-C9 | 111.5 |
| C8-C9-F10 | 112.4 |
| C8-C9-F11 | 110.2 |
| C8-C9-F12 | 111.5 |
| F10-C9-F11 | 107.6 |
| F10-C9-F12 | 107.5 |

O[N@]1C[C@H]1Cc1ccccc1

| bond | length (Å) |
| --- | --- |
| O1-N2 | 1.441 |
| N2-C3 | 1.467 |
| C3-C4 | 1.480 |
| C4-C5 | 1.506 |
| C5-C6 | 1.505 |
| C6:C7 | 1.396 |
| C7:C8 | 1.390 |
| C8:C9 | 1.392 |
| C9:C10 | 1.389 |
| C10:C11 | 1.391 |
| C4-N2 | 1.472 |
| C11:C6 | 1.393 |

| angle | value (degrees) |
| --- | --- |
| O1-N2-C3 | 107.2 |
| O1-N2-C4 | 109.2 |
| C3-N2-C4 | 60.5 |
| N2-C3-C4 | 59.9 |
| C3-C4-C5 | 121.9 |
| C3-C4-N2 | 59.6 |
| C5-C4-N2 | 115.5 |
| C4-C5-C6 | 112.0 |
| C5-C6-C7 | 120.3 |
| C5-C6-C11 | 120.9 |
| C7-C6-C11 | 118.7 |
| C6-C7-C8 | 120.6 |
| C7-C8-C9 | 120.2 |
| C8-C9-C10 | 119.6 |

C1CC[C@H]2CNCC[C@H]2NC1

| bond | length (Å) |
| --- | --- |
| C1-C2 | 1.528 |
| C2-C3 | 1.529 |
| C3-C4 | 1.534 |
| C4-C5 | 1.524 |
| C5-N6 | 1.458 |
| N6-C7 | 1.457 |
| C7-C8 | 1.520 |
| C8-C9 | 1.528 |
| C9-N10 | 1.466 |
| N10-C11 | 1.460 |
| C11-C1 | 1.520 |
| C9-C4 | 1.534 |

| angle | value (degrees) |
| --- | --- |
| C2-C1-C11 | 115.3 |
| C1-C2-C3 | 113.1 |
| C2-C3-C4 | 116.9 |
| C3-C4-C5 | 108.7 |
| C3-C4-C9 | 114.4 |
| C5-C4-C9 | 110.5 |
| C4-C5-N6 | 111.0 |
| C5-N6-C7 | 110.2 |
| N6-C7-C8 | 108.2 |
| C7-C8-C9 | 112.5 |
| C8-C9-N10 | 111.4 |
| C8-C9-C4 | 109.8 |
| N10-C9-C4 | 111.4 |
| C9-N10-C11 | 112.6 |

N#C[C@H](CO)c1cnsn1

| bond | length (Å) |
| --- | --- |
| N1#C2 | 1.156 |
| C2-C3 | 1.465 |
| C3-C4 | 1.542 |
| C4-O5 | 1.402 |
| C3-C6 | 1.509 |
| C6:C7 | 1.420 |
| C7:N8 | 1.322 |
| N8:S9 | 1.621 |
| S9:N10 | 1.627 |
| N10:C6 | 1.325 |

| angle | value (degrees) |
| --- | --- |
| N1-C2-C3 | 178.8 |
| C2-C3-C4 | 110.2 |
| C2-C3-C6 | 110.1 |
| C4-C3-C6 | 112.2 |
| C3-C4-O5 | 111.4 |
| C3-C6-C7 | 126.9 |
| C3-C6-N10 | 120.1 |
| C7-C6-N10 | 113.0 |
| C6-C7-N8 | 113.7 |
| C7-N8-S9 | 107.2 |
| N8-S9-N10 | 98.9 |
| S9-N10-C6 | 107.3 |